## Conformers (calculated, gas phase, atoms numbered as in the SMILES, hydrogens last, ±0.4 kJ/mol)

### COC(=O)[C@H]1C[C@@H]1C(F)(F)F

| conformer | shape | energy above the lowest (kJ/mol) |
| --- | --- | --- |
| 1 | C1-O2-C3-O4 0°; O2-C3-C5-C6 145°; C6-C7-C8-F9 88° | 0.0 |
| 2 | C1-O2-C3-O4 0°; O2-C3-C5-C6 -36°; C6-C7-C8-F9 -154° | 5.8 |
| 3 | C1-O2-C3-O4 1°; O2-C3-C5-C6 -118°; C6-C7-C8-F9 -35° | 22.0 |

### COC(=O)[C@H]1C[C@H]1C(N)=O

| conformer | shape | energy above the lowest (kJ/mol) |
| --- | --- | --- |
| 1 | C1-O2-C3-O4 0°; O2-C3-C5-C6 160°; C6-C7-C8-N9 29°; C7-C8-N9-H18 174°; hydrogen bond N9-H···O4 1.93 Å | 0.0 |
| 2 | C1-O2-C3-O4 -2°; O2-C3-C5-C6 159°; C6-C7-C8-N9 -39°; C7-C8-N9-H18 171° | 8.4 |
| 3 | C1-O2-C3-O4 4°; O2-C3-C5-C6 -14°; C6-C7-C8-N9 145°; C7-C8-N9-H18 -13° | 12.0 |
| 4 | C1-O2-C3-O4 8°; O2-C3-C5-C6 -23°; C6-C7-C8-N9 -48°; C7-C8-N9-H18 177° | 14.5 |
| 5 | C1-O2-C3-O4 2°; O2-C3-C5-C6 -7°; C6-C7-C8-N9 29°; C7-C8-N9-H18 174° | 15.8 |